**Geometry (calculated, gas phase, Å, at the energy minimum)**

28
C9H18O
H 0.737 2.036 -1.067
H -2.006 0.792 0.681
C -0.969 -0.502 -0.735
C 0.666 1.443 -0.158
H 2.710 -0.005 2.088
C -1.499 0.276 -1.939
H -0.630 -2.598 -0.240
H -2.508 -0.055 -2.190
H 2.818 1.333 0.058
H -1.539 1.346 -1.735
C -0.969 -1.992 -1.081
H -2.893 -0.656 0.220
H 1.959 -1.444 0.371
H -0.168 1.826 0.430
H -1.547 -0.766 1.355
C 0.478 -0.058 -0.448
O 0.802 0.583 2.637
H -1.975 -2.321 -1.345
H 0.490 -1.388 1.328
H -0.313 -2.193 -1.930
C 1.770 0.305 1.623
H 1.120 1.327 3.154
C 1.937 1.494 0.685
H 1.047 -0.286 -1.356
H 2.075 2.434 1.221
H -0.866 0.120 -2.815
C -1.900 -0.268 0.454
C 1.173 -0.783 0.735
SMILES: CC(C)(C)[C@H]1CC[C@@H](O)C1